Reaction energies, calculated (gas phase, 298.15 K, machine-learned potential, ±0.8 kcal/mol):

reaction: reaction enthalpy (kcal/mol); ΔG (kcal/mol); log10 K
- CS(=O)(=O)CCc1ccc(N)cc1 + ClCl (chlorine) = CS(=O)(=O)CCc1ccc(N)cc1Cl + Cl (hydrogen chloride): -30.6; -29.8; 21.8
- CS(=O)(=O)CCc1ccccc1 + ClCl (chlorine) = O=S(=O)(CCl)CCc1ccccc1 + Cl (hydrogen chloride): -23.8; -23.0; 16.8
- CS(=O)(=O)OCCC(F)(F)F + ClCl (chlorine) = CS(=O)(=O)OCC(Cl)C(F)(F)F + Cl (hydrogen chloride): -23.8; -23.2; 17.0